Computed tautomeric equilibria (isolated molecules, 298.15 K, ±0.3 to 0.7 kcal/mol)

tautomer A,tautomer B,ΔH (A to B) (kcal/mol),ΔG (A to B) (kcal/mol),B at equilibrium (%)
C#CC(O)=C(O)OCCO,C#CC(O)C(=O)OCCO,-19.5,-19.2,>99
C#CC(=O)C(O)OCCO,C#CC(O)C(=O)OCCO,-14.1,-14.3,>99
CCC(O)=C1CCCS1,CCC(=O)C1CCCS1,-9.6,-9.3,>99
CC=C(O)C1CCCS1,CCC(=O)C1CCCS1,-9.4,-9.6,>99
CCCC(C)=O,C=C(O)CCC,11.8,12.3,<1
CCC=C(C)O,C=C(O)CCC,0.9,1.2,12
CC(=O)Oc1cccc(C=CC=[N+]([O-])O)c1,CC(=O)Oc1cccc(C=CC[N+](=O)[O-])c1,-5.2,-4.6,>99
C=C(O)Oc1cccc(C=CC[N+](=O)[O-])c1,CC(=O)Oc1cccc(C=CC[N+](=O)[O-])c1,-24.6,-24.2,>99
C=C(O)Oc1cccc(C=CC=[N+]([O-])O)c1,CC(=O)Oc1cccc(C=CC[N+](=O)[O-])c1,-29.6,-29.4,>99
CC(=O)NC1C=C(O)N(C2CC2)CC1,CC(=O)NC1CCN(C2CC2)C(=O)C1,-20.1,-20.5,>99
C=C(O)NC1CCN(C2CC2)C(=O)C1,CC(=O)NC1CCN(C2CC2)C(=O)C1,-25.6,-26.3,>99
CC(O)=NC1C=C(O)N(C2CC2)CC1,CC(=O)NC1CCN(C2CC2)C(=O)C1,-35.3,-37.0,>99
C=C(O)NC1C=C(O)N(C2CC2)CC1,CC(=O)NC1CCN(C2CC2)C(=O)C1,-46.8,-48.1,>99
C=CCC=NC=CO,C=CCC=NCC=O,0.3,-0.6,74